Calculated positions (Å) and forces (eV/Å, ±0.009), distorted molecules. Atoms in the order of the SMILES, hydrogens last

CC(C)CC(=O)OC(=O)CC(N)=O

Energy above the relaxed shape: 4.018 eV

{"atoms": ["C", "C", "C", "C", "C", "O", "O", "C", "O", "C", "C", "N", "O", "H", "H", "H", "H", "H", "H", "H", "H", "H", "H", "H", "H", "H"],
 "positions": [[-2.297, 3.364, 0.461], [-2.005, 1.843, 0.667], [-1.869, 1.52, 2.098], [-0.799, 1.233, -0.21], [-0.716, -0.181, -0.219], [-1.495, -0.86, 0.27], [0.521, -0.573, -0.898], [1.195, -1.611, -0.59], [1.042, -2.156, 0.531], [2.201, -2.016, -1.632], [3.263, -3.008, -1.358], [3.091, -3.81, -0.218], [4.134, -3.012, -2.231], [-2.546, 3.596, -0.663], [-1.43, 3.897, 0.641], [-3.196, 3.564, 0.86], [-3.062, 1.262, 0.039], [-1.119, 2.07, 2.532], [-1.782, 0.398, 2.338], [-2.822, 1.839, 2.511], [0.109, 1.818, 0.399], [-0.862, 1.883, -1.208], [2.543, -1.262, -2.118], [1.521, -2.44, -2.303], [3.98, -4.374, -0.078], [2.492, -3.539, 0.405]],
 "forces": [[1.421, -3.097, -5.116], [-2.53, -2.147, -4.656], [-2.761, -2.982, 0.088], [0.528, 8.351, 0.941], [2.955, 1.072, -1.18], [-2.027, -3.451, 1.027], [-2.305, 2.473, -1.42], [1.41, -3.025, 4.815], [0.562, 0.694, -2.652], [-3.342, -3.377, 3.82], [0.074, -0.13, 0.276], [7.523, -2.011, -7.124], [-0.212, -1.155, 1.702], [0.743, -0.717, 1.652], [1.277, 1.665, 1.157], [-2.579, 1.261, 2.396], [2.813, 1.431, 2.39], [1.952, 1.191, 1.095], [0.106, 1.767, -0.475], [0.029, -0.013, 0.662], [-1.455, -2.073, -1.809], [0.459, -2.145, 1.637], [2.436, 4.949, -2.743], [-0.879, -1.212, -1.584], [-2.121, 0.909, 0.415], [-4.079, 1.774, 4.685]]}

CC(=O)OCOCOCOC(C)=O

Energy above the relaxed shape: 1.316 eV

{"atoms": ["C", "C", "O", "O", "C", "O", "C", "O", "C", "O", "C", "C", "O", "H", "H", "H", "H", "H", "H", "H", "H", "H", "H", "H", "H"],
 "positions": [[-1.119, 1.13, 2.205], [-1.66, 0.233, 1.231], [-2.341, -0.816, 1.447], [-1.519, 0.619, -0.005], [-1.939, -0.186, -1.139], [-0.899, -1.041, -1.605], [-0.477, -2.06, -0.752], [0.409, -1.685, 0.209], [1.779, -1.418, -0.273], [1.875, -0.267, -0.897], [1.874, 0.812, -0.049], [1.809, 2.096, -0.874], [2.019, 0.881, 1.113], [-1.552, 0.887, 3.213], [-0.019, 0.974, 2.249], [-1.343, 2.151, 1.937], [-2.764, -0.763, -0.804], [-2.222, 0.481, -1.895], [-0.06, -2.834, -1.313], [-1.348, -2.516, -0.337], [2.376, -1.463, 0.619], [1.982, -2.199, -0.903], [2.397, 2.065, -1.809], [0.736, 2.227, -1.244], [2.078, 2.977, -0.306]],
 "forces": [[0.972, 0.254, 2.461], [-4.205, -5.367, -0.224], [2.125, 2.725, 0.276], [1.245, 1.629, -2.629], [1.54, -1.678, 1.974], [-0.506, 1.649, -0.596], [-1.121, 0.094, 0.071], [1.517, 1.015, 0.987], [-2.569, -2.187, 3.13], [0.054, 2.849, -0.459], [0.701, 2.979, -3.4], [-1.608, -0.235, -1.492], [-0.045, -1.518, 2.193], [0.454, 0.252, -1.051], [-0.65, 0.294, -0.017], [0.127, 0.274, -0.044], [-0.795, -0.614, 0.28], [0.111, 0.889, -1.024], [0.973, -0.933, -1.711], [-0.583, 0.003, 1.153], [0.204, -0.005, 0.436], [0.856, -1.733, -1.819], [-0.101, -0.268, 0.605], [1.252, -0.203, 0.615], [0.049, -0.166, 0.288]]}

[SiH3][C@H]1CC[C@@H]1C1CC1

Energy above the relaxed shape: 7.631 eV

{"atoms": ["Si", "C", "C", "C", "C", "C", "C", "C", "H", "H", "H", "H", "H", "H", "H", "H", "H", "H", "H", "H", "H", "H"],
 "positions": [[-0.936, 1.775, -1.758], [-0.811, 1.023, 0.121], [-2.197, 0.707, 0.856], [-1.223, -0.623, 1.463], [-0.142, -0.43, 0.364], [1.281, -0.62, 0.355], [1.757, -1.85, 0.173], [2.091, -0.931, -1.052], [0.209, 2.03, -2.221], [-1.962, 0.909, -2.466], [-1.421, 3.104, -1.417], [-0.076, 1.734, 0.651], [-2.316, 1.415, 1.859], [-2.751, 0.417, 0.109], [-0.716, -0.235, 2.597], [-1.682, -1.391, 1.567], [-0.668, -0.896, -0.436], [1.966, 0.052, 1.292], [1.291, -2.804, -0.131], [2.687, -2.35, 0.824], [1.564, -1.125, -1.833], [3.158, -0.439, -0.694]],
 "forces": [[-5.783, -2.001, 5.066], [2.416, 1.385, -0.798], [8.336, 0.881, 6.919], [5.974, 12.005, 2.038], [-4.817, 2.92, -0.714], [0.698, 5.705, 2.714], [6.012, -8.694, -0.501], [5.175, 2.42, 10.537], [5.743, 0.64, -2.891], [0.657, 0.484, -0.098], [-0.647, 0.437, -0.282], [-1.475, -0.551, -0.386], [-0.893, -1.709, -3.37], [-4.366, -1.265, -2.944], [-1.706, -1.126, -3.163], [-5.16, -9.689, 1.298], [0.464, -1.434, -1.23], [-2.247, -1.679, -3.138], [-1.013, 1.085, 0.304], [-2.087, 1.907, -1.595], [-2.561, -0.527, -5.071], [-2.721, -1.194, -2.698]]}

CC(=O)NC/C=C/c1ccc(N)cc1

Energy above the relaxed shape: 0.485 eV

{"atoms": ["C", "C", "O", "N", "C", "C", "C", "C", "C", "C", "C", "N", "C", "C", "H", "H", "H", "H", "H", "H", "H", "H", "H", "H", "H", "H", "H", "H"],
 "positions": [[-0.431, -3.684, 3.692], [0.373, -2.454, 3.376], [0.542, -1.57, 4.218], [0.987, -2.402, 2.148], [1.701, -1.232, 1.681], [0.828, -0.343, 0.925], [1.046, -0.003, -0.421], [0.258, 0.907, -1.232], [-0.856, 1.601, -0.769], [-1.599, 2.472, -1.615], [-1.209, 2.645, -2.957], [-1.904, 3.452, -3.814], [-0.058, 1.931, -3.408], [0.66, 1.089, -2.53], [-1.461, -3.33, 3.92], [0.002, -4.153, 4.549], [-0.49, -4.373, 2.854], [0.654, -3.095, 1.48], [2.071, -0.722, 2.576], [2.568, -1.551, 1.077], [-0.023, 0.144, 1.451], [1.894, -0.447, -0.853], [-1.217, 1.533, 0.244], [-2.427, 2.97, -1.203], [-1.432, 3.782, -4.571], [-2.497, 4.154, -3.368], [0.213, 2.068, -4.44], [1.543, 0.591, -2.923]],
 "forces": [[-1.074, 0.779, -0.713], [1.036, 1.04, 0.483], [-0.272, -0.615, -0.651], [-0.811, -1.099, 0.337], [0.774, -0.488, 0.388], [-0.938, 2.234, -3.172], [-1.196, -0.507, 4.012], [0.063, -0.315, 0.924], [-1.165, 1.187, -0.984], [2.0, -1.55, -0.026], [1.37, -1.113, 0.738], [-2.349, -0.045, 2.169], [-0.744, 0.151, 1.136], [-0.417, 1.04, -2.268], [0.706, -0.395, 0.038], [0.104, -0.3, 0.485], [0.056, -0.145, 0.025], [0.355, 0.528, 0.133], [-0.009, -0.175, -0.065], [-0.363, 0.108, 0.239], [0.684, -0.603, -0.272], [0.991, -0.494, -0.798], [0.178, -0.227, 0.17], [-0.986, 0.652, 0.316], [1.42, 0.983, -2.263], [0.413, -0.487, -0.369], [0.339, -0.123, -0.197], [-0.166, -0.017, 0.185]]}

C=C(C)c1ccc(OC)cc1

Energy above the relaxed shape: 1.792 eV

{"atoms": ["C", "C", "C", "C", "C", "C", "C", "O", "C", "C", "C", "H", "H", "H", "H", "H", "H", "H", "H", "H", "H", "H", "H"],
 "positions": [[-1.26, 2.546, -1.557], [-0.919, 2.134, -0.349], [-1.172, 3.042, 0.838], [-0.309, 0.815, -0.033], [-0.615, -0.206, -0.842], [0.186, -1.457, -0.616], [0.862, -1.644, 0.448], [1.482, -2.768, 0.746], [1.266, -3.867, -0.046], [1.204, -0.538, 1.368], [0.569, 0.604, 1.11], [-1.006, 1.963, -2.425], [-1.739, 3.499, -1.773], [-1.739, 3.921, 0.538], [-0.261, 3.421, 1.204], [-1.701, 2.649, 1.56], [-1.24, -0.196, -1.718], [-0.164, -2.25, -1.308], [0.252, -4.166, -0.021], [1.641, -3.629, -1.037], [1.926, -4.761, 0.391], [1.704, -0.672, 2.224], [0.697, 1.527, 1.725]],
 "forces": [[0.046, 0.133, -1.248], [-0.114, 0.447, 2.124], [1.346, 2.14, -4.275], [-0.181, 1.304, 0.292], [2.782, -3.318, 0.036], [-6.324, 1.705, -5.511], [3.827, 1.384, 4.595], [1.181, -0.796, 2.054], [2.625, -2.341, 0.314], [-2.921, -1.516, -3.745], [-1.111, 3.336, -0.582], [-0.013, -0.191, -0.19], [0.096, -0.205, 0.383], [0.021, 0.092, -0.332], [1.199, 0.336, 0.669], [-2.435, -2.512, 3.796], [-0.21, 0.336, 0.109], [0.832, 0.266, 0.673], [-1.129, -0.354, -0.3], [-0.278, -0.418, -0.402], [-1.434, 2.031, -0.896], [2.071, -0.74, 2.728], [0.123, -1.119, -0.291]]}

OCC[C@H](CO)COc1ccccc1

Energy above the relaxed shape: 6.387 eV

{"atoms": ["O", "C", "C", "C", "C", "O", "C", "O", "C", "C", "C", "C", "C", "C", "H", "H", "H", "H", "H", "H", "H", "H", "H", "H", "H", "H", "H", "H", "H", "H"],
 "positions": [[-2.461, -2.809, -1.166], [-1.57, -2.289, 0.166], [-2.092, -0.853, 0.673], [-1.893, 0.291, -0.116], [-2.919, 0.346, -1.507], [-2.198, -0.349, -2.514], [-0.383, 0.61, -0.487], [0.237, 0.615, 0.742], [1.622, 0.775, 0.778], [2.405, 1.136, -0.516], [3.724, 1.27, -0.374], [4.383, 1.281, 0.733], [3.676, 1.037, 2.067], [2.289, 0.954, 1.818], [-3.242, -3.16, -0.756], [-0.565, -2.115, -0.301], [-1.649, -3.05, 0.821], [-3.27, -1.076, 0.926], [-1.72, -0.91, 1.745], [-2.463, 1.125, 0.426], [-2.676, 1.364, -1.735], [-3.756, 0.098, -1.207], [-2.209, -1.214, -2.307], [-0.117, -0.209, -1.12], [-0.376, 1.542, -0.989], [1.801, 1.167, -1.437], [4.295, 1.388, -1.189], [5.338, 1.45, 0.802], [4.104, 0.967, 3.028], [1.682, 0.765, 2.89]],
 "forces": [[2.404, 1.345, 2.396], [-1.044, 4.083, -5.461], [-2.757, -6.967, 3.732], [-2.031, 4.117, -2.64], [13.175, 2.132, -0.558], [-1.186, 4.311, -1.374], [-3.625, -1.064, 0.772], [2.319, 0.048, 1.564], [-2.535, 1.628, -10.971], [-5.342, -2.082, 2.428], [-1.867, 0.218, -2.561], [-3.052, -1.731, 9.357], [-0.093, 1.21, -6.548], [2.087, -1.245, 12.626], [-0.551, -0.195, 0.237], [-0.893, -0.799, 0.584], [-0.071, -2.243, 2.215], [2.437, 0.803, -0.885], [0.138, 0.897, -1.155], [1.536, -0.537, -0.309], [-1.191, 0.717, -0.387], [-8.359, -2.59, 2.1], [-0.237, -4.865, 1.057], [0.816, -0.278, -0.573], [0.405, 0.99, -0.608], [0.942, -0.026, 0.376], [1.733, 0.673, -3.207], [5.227, 0.72, -0.046], [0.439, 0.164, 0.651], [1.174, 0.564, -2.811]]}

Nc1ccc(C[C@H](O)[C@@H](O)OC(F)(F)F)cc1

Energy above the relaxed shape: 2.113 eV

{"atoms": ["N", "C", "C", "C", "C", "C", "C", "O", "C", "O", "O", "C", "F", "F", "F", "C", "C", "H", "H", "H", "H", "H", "H", "H", "H", "H", "H", "H", "H"],
 "positions": [[-4.642, 1.127, -1.612], [-3.415, 1.131, -1.112], [-2.325, 1.153, -2.004], [-1.03, 1.137, -1.381], [-0.774, 0.926, 0.013], [0.631, 0.86, 0.456], [1.112, -0.653, 0.294], [0.264, -1.531, 0.898], [2.48, -0.798, 0.939], [2.338, -0.852, 2.33], [3.029, -1.988, 0.34], [4.298, -2.106, 0.339], [4.712, -3.204, -0.071], [4.904, -1.166, -0.507], [4.968, -1.799, 1.445], [-1.829, 0.819, 0.779], [-3.143, 0.921, 0.289], [-5.467, 1.413, -0.913], [-4.725, 1.621, -2.5], [-2.486, 1.323, -2.987], [-0.178, 1.214, -2.069], [0.533, 1.069, 1.574], [1.355, 1.494, -0.147], [1.171, -0.851, -0.822], [-0.586, -1.454, 0.628], [3.166, 0.017, 0.701], [1.652, -1.441, 2.443], [-1.767, 0.764, 1.787], [-4.032, 0.951, 0.921]],
 "forces": [[-5.384, 1.402, 0.758], [3.154, -1.095, 2.284], [2.184, 0.076, 5.296], [-0.695, -0.513, -1.388], [2.122, 1.147, -5.187], [0.596, -1.162, 1.257], [0.347, 2.434, -1.889], [3.401, -1.652, 2.301], [-0.294, 0.47, 0.305], [2.791, 1.493, -1.576], [-2.292, -0.507, 0.881], [3.631, 4.374, -0.329], [0.412, -4.096, -1.18], [-0.842, 0.135, -0.677], [-0.651, -0.331, 1.775], [-4.43, 0.235, -0.01], [-0.669, 0.568, -1.943], [2.626, -0.876, -2.228], [-0.212, -0.27, 0.479], [-0.128, 0.365, -2.982], [-0.214, 0.036, 0.393], [1.129, 0.051, -1.314], [-1.041, -0.435, 1.075], [0.181, 0.173, 1.14], [-3.867, 0.61, -1.435], [-0.286, -0.018, 0.046], [-2.554, -2.033, 0.838], [0.491, -0.369, 3.098], [0.495, -0.214, 0.21]]}